A distorted molecule: calculated positions (bohr) and forces (hartree/bohr, ±0.00018); atoms in the order of the SMILES, hydrogens last

CC(=O)O/C=N/C(=O)CO

Energy above the relaxed shape: 0.0116 hartree

atom x y z Fx Fy Fz
C1 6.925 -1.123 -1.335 0.0237 0.0253 -0.0098
C2 4.215 -1.457 -1.936 0.0037 0.0154 0.0421
O3 3.267 -2.527 -3.610 -0.0139 -0.0199 -0.0375
O4 2.748 -0.329 0.005 0.0587 0.0079 0.0021
C5 0.325 -0.527 -0.118 -0.0573 -0.0154 -0.0083
N6 -1.036 0.602 1.494 -0.0258 0.0104 0.0049
C7 -3.747 0.209 1.317 0.0376 -0.0461 -0.0169
O8 -4.633 -1.900 0.919 0.0019 0.0273 0.0070
C9 -5.297 2.480 1.699 0.0035 0.0076 0.0227
O10 -7.847 1.994 1.504 -0.0137 -0.0243 -0.0050
H11 8.104 -2.057 -2.777 -0.0084 0.0070 0.0054
H12 7.399 0.982 -1.248 -0.0072 -0.0295 -0.0015
H13 7.406 -1.924 0.487 -0.0042 0.0001 0.0038
H14 -0.396 -1.766 -1.613 -0.0009 0.0050 0.0025
H15 -4.795 3.188 3.590 -0.0013 0.0002 -0.0017
H16 -4.698 3.914 0.404 0.0040 0.0101 -0.0117
H17 -7.978 0.145 1.280 -0.0007 0.0190 0.0017